Computed bond lengths and angles (gas phase, atoms numbered as in the SMILES, hydrogens last)

C=C[C@H](N/C=C/C(C)C)C(C)C

| bond | length (Å) |
| --- | --- |
| C1=C2 | 1.332 |
| C2-C3 | 1.498 |
| C3-N4 | 1.458 |
| N4-C5 | 1.393 |
| C5=C6 | 1.340 |
| C6-C7 | 1.500 |
| C7-C8 | 1.528 |
| C7-C9 | 1.527 |
| C3-C10 | 1.544 |
| C10-C11 | 1.523 |
| C10-C12 | 1.522 |
| C1-H13 | 1.080 |
| C1-H14 | 1.082 |
| C2-H15 | 1.085 |
| C3-H16 | 1.099 |
| N4-H17 | 1.007 |
| C5-H18 | 1.084 |
| C6-H19 | 1.085 |
| C7-H20 | 1.094 |
| C8-H21 | 1.091 |
| C8-H22 | 1.092 |
| C8-H23 | 1.089 |
| C9-H24 | 1.089 |
| C9-H25 | 1.092 |
| C9-H26 | 1.091 |
| C10-H27 | 1.092 |
| C11-H28 | 1.091 |
| C11-H29 | 1.090 |
| C11-H30 | 1.090 |
| C12-H31 | 1.091 |
| C12-H32 | 1.091 |
| C12-H33 | 1.090 |

| angle | value (degrees) |
| --- | --- |
| C1-C2-C3 | 124.0 |
| C2-C3-N4 | 108.7 |
| C2-C3-C10 | 112.5 |
| N4-C3-C10 | 110.2 |
| C3-N4-C5 | 119.2 |
| N4-C5-C6 | 127.7 |
| C5-C6-C7 | 123.1 |
| C6-C7-C8 | 110.9 |
| C6-C7-C9 | 110.8 |
| C8-C7-C9 | 110.1 |
| C3-C10-C11 | 112.3 |
| C3-C10-C12 | 110.6 |
| C11-C10-C12 | 111.3 |

O=C([C@H]1CC[C@@H]2OCC[C@H]2C1)N1CCCC1

| bond | length (Å) |
| --- | --- |
| O1=C2 | 1.225 |
| C2-C3 | 1.518 |
| C3-C4 | 1.540 |
| C4-C5 | 1.532 |
| C5-C6 | 1.506 |
| C6-O7 | 1.416 |
| O7-C8 | 1.438 |
| C8-C9 | 1.542 |
| C9-C10 | 1.522 |
| C10-C11 | 1.515 |
| C2-N12 | 1.354 |
| N12-C13 | 1.462 |
| C13-C14 | 1.526 |
| C14-C15 | 1.527 |
| C15-C16 | 1.524 |
| C11-C3 | 1.533 |
| C16-N12 | 1.462 |
| C10-C6 | 1.515 |
| C3-H17 | 1.094 |
| C4-H18 | 1.092 |
| C4-H19 | 1.093 |
| C5-H20 | 1.090 |
| C5-H21 | 1.093 |
| C6-H22 | 1.102 |
| C8-H23 | 1.089 |
| C8-H24 | 1.091 |
| C9-H25 | 1.091 |
| C9-H26 | 1.088 |
| C10-H27 | 1.097 |
| C11-H28 | 1.091 |
| C11-H29 | 1.091 |
| C13-H30 | 1.088 |
| C13-H31 | 1.094 |
| C14-H32 | 1.087 |
| C14-H33 | 1.091 |
| C15-H34 | 1.091 |
| C15-H35 | 1.087 |
| C16-H36 | 1.092 |
| C16-H37 | 1.087 |

| angle | value (degrees) |
| --- | --- |
| O1-C2-C3 | 121.6 |
| O1-C2-N12 | 121.2 |
| C3-C2-N12 | 117.2 |
| C2-C3-C4 | 108.5 |
| C2-C3-C11 | 110.6 |
| C4-C3-C11 | 111.7 |
| C3-C4-C5 | 112.8 |
| C4-C5-C6 | 107.5 |
| C5-C6-O7 | 114.0 |
| C5-C6-C10 | 111.7 |
| O7-C6-C10 | 104.3 |
| C6-O7-C8 | 107.0 |
| O7-C8-C9 | 107.2 |
| C8-C9-C10 | 101.7 |

O=C(Cc1ccccc1)C(=O)Cc1ccco1

| bond | length (Å) |
| --- | --- |
| O1=C2 | 1.210 |
| C2-C3 | 1.506 |
| C3-C4 | 1.512 |
| C4:C5 | 1.393 |
| C5:C6 | 1.391 |
| C6:C7 | 1.390 |
| C7:C8 | 1.391 |
| C8:C9 | 1.389 |
| C2-C10 | 1.537 |
| C10=O11 | 1.208 |
| C10-C12 | 1.511 |
| C12-C13 | 1.487 |
| C13:C14 | 1.356 |
| C14:C15 | 1.432 |
| C15:C16 | 1.354 |
| C16:O17 | 1.359 |
| C9:C4 | 1.395 |
| O17:C13 | 1.364 |
| C3-H18 | 1.089 |
| C3-H19 | 1.088 |
| C5-H20 | 1.082 |
| C6-H21 | 1.081 |
| C7-H22 | 1.081 |
| C8-H23 | 1.081 |
| C9-H24 | 1.083 |
| C12-H25 | 1.088 |
| C12-H26 | 1.089 |
| C14-H27 | 1.076 |
| C15-H28 | 1.075 |
| C16-H29 | 1.074 |

| angle | value (degrees) |
| --- | --- |
| O1-C2-C3 | 124.8 |
| O1-C2-C10 | 119.1 |
| C3-C2-C10 | 116.1 |
| C2-C3-C4 | 108.4 |
| C3-C4-C5 | 121.1 |
| C3-C4-C9 | 119.7 |
| C5-C4-C9 | 119.2 |
| C4-C5-C6 | 120.4 |
| C5-C6-C7 | 120.1 |
| C6-C7-C8 | 119.8 |
| C7-C8-C9 | 120.0 |
| C8-C9-C4 | 120.5 |
| C2-C10-O11 | 119.5 |
| C2-C10-C12 | 116.1 |

COCC(=S)S(C)(=O)=O

| bond | length (Å) |
| --- | --- |
| C1-O2 | 1.417 |
| O2-C3 | 1.391 |
| C3-C4 | 1.516 |
| C4=S5 | 1.606 |
| C4-S6 | 1.799 |
| S6-C7 | 1.760 |
| S6=O8 | 1.434 |
| S6=O9 | 1.434 |
| C1-H10 | 1.091 |
| C1-H11 | 1.093 |
| C1-H12 | 1.085 |
| C3-H13 | 1.092 |
| C3-H14 | 1.097 |
| C7-H15 | 1.084 |
| C7-H16 | 1.085 |
| C7-H17 | 1.088 |

| angle | value (degrees) |
| --- | --- |
| C1-O2-C3 | 112.7 |
| O2-C3-C4 | 114.0 |
| C3-C4-S5 | 127.0 |
| C3-C4-S6 | 110.2 |
| S5-C4-S6 | 122.8 |
| C4-S6-C7 | 106.5 |
| C4-S6-O8 | 106.2 |
| C4-S6-O9 | 106.0 |
| C7-S6-O8 | 108.7 |
| C7-S6-O9 | 108.7 |
| O8-S6-O9 | 120.0 |

C=C(C)C(=N)C[C@H]1CO1

| bond | length (Å) |
| --- | --- |
| C1=C2 | 1.340 |
| C2-C3 | 1.499 |
| C2-C4 | 1.483 |
| C4=N5 | 1.278 |
| C4-C6 | 1.517 |
| C6-C7 | 1.497 |
| C7-C8 | 1.460 |
| C8-O9 | 1.430 |
| O9-C7 | 1.434 |
| C1-H10 | 1.081 |
| C1-H11 | 1.080 |
| C3-H12 | 1.088 |
| C3-H13 | 1.088 |
| C3-H14 | 1.089 |
| N5-H15 | 1.018 |
| C6-H16 | 1.092 |
| C6-H17 | 1.092 |
| C7-H18 | 1.085 |
| C8-H19 | 1.082 |
| C8-H20 | 1.083 |

| angle | value (degrees) |
| --- | --- |
| C1-C2-C3 | 121.8 |
| C1-C2-C4 | 121.7 |
| C3-C2-C4 | 116.5 |
| C2-C4-N5 | 117.3 |
| C2-C4-C6 | 118.4 |
| N5-C4-C6 | 124.3 |
| C4-C6-C7 | 113.3 |
| C6-C7-C8 | 121.7 |
| C6-C7-O9 | 116.4 |
| C8-C7-O9 | 59.2 |
| C7-C8-O9 | 59.5 |
| C8-O9-C7 | 61.3 |

CCOc1nc2c([N+](=O)[O-])ncnc2cc1C(C)=O

| bond | length (Å) |
| --- | --- |
| C1-C2 | 1.506 |
| C2-O3 | 1.443 |
| O3-C4 | 1.332 |
| C4:N5 | 1.305 |
| N5:C6 | 1.355 |
| C6:C7 | 1.407 |
| C7-N8 | 1.472 |
| N8=O9 | 1.218 |
| N8-O10 | 1.217 |
| C7:N11 | 1.296 |
| N11:C12 | 1.360 |
| C12:N13 | 1.311 |
| N13:C14 | 1.357 |
| C14:C15 | 1.418 |
| C15:C16 | 1.366 |
| C16-C17 | 1.510 |
| C17-C18 | 1.502 |
| C17=O19 | 1.212 |
| C16:C4 | 1.441 |
| C14:C6 | 1.402 |
| C1-H20 | 1.088 |
| C1-H21 | 1.088 |
| C1-H22 | 1.088 |
| C2-H23 | 1.089 |
| C2-H24 | 1.088 |
| C12-H25 | 1.080 |
| C15-H26 | 1.081 |
| C18-H27 | 1.086 |
| C18-H28 | 1.088 |
| C18-H29 | 1.088 |

| angle | value (degrees) |
| --- | --- |
| C1-C2-O3 | 106.6 |
| C2-O3-C4 | 116.8 |
| O3-C4-N5 | 119.4 |
| O3-C4-C16 | 116.3 |
| N5-C4-C16 | 124.2 |
| C4-N5-C6 | 116.8 |
| N5-C6-C7 | 121.2 |
| N5-C6-C14 | 124.6 |
| C7-C6-C14 | 114.1 |
| C6-C7-N8 | 118.0 |
| C6-C7-N11 | 125.0 |
| N8-C7-N11 | 116.9 |
| C7-N8-O9 | 116.4 |
| C7-N8-O10 | 116.5 |